Calculated positions (Å), relaxed molecules. Atoms in the order of the SMILES, hydrogens last

atom x y z
C1 -0.941 -3.102 -0.651
C2 -0.839 -1.881 0.229
O3 -1.134 -1.928 1.406
C4 -0.318 -0.632 -0.434
C5 -1.105 0.631 -0.184
C6 -1.598 0.983 1.076
C7 -2.294 2.174 1.251
C8 -2.500 3.040 0.182
C9 -2.008 2.702 -1.072
C10 -1.320 1.508 -1.251
Si11 1.504 -0.375 0.096
C12 2.443 -1.961 -0.221
C13 2.197 1.000 -0.957
C14 1.580 0.061 1.903
H15 -1.176 -3.976 -0.051
H16 -0.010 -3.257 -1.196
H17 -1.725 -2.941 -1.392
H18 -0.279 -0.805 -1.513
H19 -1.445 0.315 1.910
H20 -2.674 2.427 2.231
H21 -3.037 3.966 0.327
H22 -2.162 3.362 -1.914
H23 -0.945 1.250 -2.234
H24 2.392 -2.259 -1.269
H25 2.058 -2.782 0.385
H26 3.496 -1.829 0.034
H27 1.650 1.929 -0.796
H28 2.144 0.755 -2.018
H29 3.244 1.177 -0.708
H30 2.620 0.108 2.231
H31 1.064 -0.687 2.505
H32 1.120 1.029 2.097

Bonds of each atom but hydrogen, with their lengths:
C1: C2 1.509, H15 1.086, H16 1.090, H17 1.091
C2: C1 1.509, O3 1.214, C4 1.507
O3: C2 1.214
C4: C2 1.507, C5 1.509, Si11 1.915, H18 1.093
C5: C4 1.509, C6 1.398, C10 1.398
C6: C5 1.398, C7 1.391, H19 1.079
C7: C6 1.391, C8 1.391, H20 1.081
C8: C7 1.391, C9 1.389, H21 1.080
C9: C8 1.389, C10 1.390, H22 1.081
C10: C5 1.398, C9 1.390, H23 1.083
Si11: C4 1.915, C12 1.870, C13 1.865, C14 1.860
C12: Si11 1.870, H24 1.091, H25 1.091, H26 1.091
C13: Si11 1.865, H27 1.090, H28 1.090, H29 1.091
C14: Si11 1.860, H30 1.092, H31 1.090, H32 1.089

Double bond: C2=O3
Aromatic bonds: C5:C6, C5:C10, C6:C7, C7:C8, C8:C9, C9:C10

C4 [C@@H]: H18, C5, Si11 clockwise seen from C2

SMILES: CC(=O)[C@@H](c1ccccc1)[Si](C)(C)C


atom x y z
F1 0.922 3.666 -2.902
C2 -0.108 2.903 -2.546
F3 -1.228 3.506 -2.891
F4 -0.006 1.766 -3.244
O5 -0.155 2.671 -1.219
C6 0.999 2.077 -0.648
Cl7 2.056 3.349 0.025
C8 0.551 1.130 0.435
C9 -0.251 -0.041 -0.121
C10 -0.596 -1.044 0.958
C11 -1.280 -2.366 0.546
C12 -0.426 -3.089 1.611
C13 0.542 -1.886 1.582
H14 1.579 1.574 -1.418
H15 -0.036 1.694 1.160
H16 1.443 0.768 0.947
H17 -1.162 0.326 -0.596
H18 0.331 -0.547 -0.897
H19 -1.174 -0.561 1.750
H20 -2.364 -2.427 0.624
H21 -0.978 -2.654 -0.462
H22 -0.951 -3.149 2.563
H23 -0.027 -4.069 1.363
H24 1.342 -2.042 0.856
H25 0.976 -1.554 2.523

Bonds of each atom but hydrogen, with their lengths:
F1: C2 1.330
C2: F1 1.330, F3 1.318, F4 1.338, O5 1.348
F3: C2 1.318
F4: C2 1.338
O5: C2 1.348, C6 1.418
C6: O5 1.418, Cl7 1.786, C8 1.507, H14 1.087
Cl7: C6 1.786
C8: C6 1.507, C9 1.524, H15 1.090, H16 1.090
C9: C8 1.524, C10 1.513, H17 1.091, H18 1.094
C10: C9 1.513, C11 1.544, C13 1.547, H19 1.093
C11: C10 1.544, C12 1.545, H20 1.089, H21 1.091
C12: C11 1.545, C13 1.544, H22 1.089, H23 1.087
C13: C10 1.547, C12 1.544, H24 1.092, H25 1.088

C6 [C@@H]: H14, Cl7, C8 clockwise seen from O5

SMILES: FC(F)(F)O[C@@H](Cl)CCC1CCC1


atom x y z
C1 0.816 -0.103 -3.416
C2 0.528 -0.950 -2.432
C3 -0.553 -0.722 -1.406
N4 -0.065 -1.153 -0.120
C5 -0.859 -1.407 0.967
C6 -2.332 -1.580 0.713
O7 -0.374 -1.501 2.082
O8 -1.065 0.595 -1.431
C9 -0.196 1.593 -0.870
C10 -0.486 1.844 0.573
C11 0.341 1.522 1.570
O12 1.551 0.947 1.351
C13 2.188 0.479 2.539
H14 0.285 0.833 -3.518
H15 1.586 -0.333 -4.137
H16 1.055 -1.893 -2.341
H17 -1.413 -1.341 -1.664
H18 0.867 -0.858 0.138
H19 -2.746 -0.671 0.278
H20 -2.815 -1.794 1.659
H21 -2.515 -2.399 0.018
H22 -0.385 2.491 -1.456
H23 0.848 1.314 -1.010
H24 -1.428 2.302 0.835
H25 0.087 1.698 2.608
H26 3.168 0.123 2.242
H27 2.301 1.295 3.253
H28 1.610 -0.334 2.975

Bonds of each atom but hydrogen, with their lengths:
C1: C2 1.330, H14 1.081, H15 1.080
C2: C1 1.330, C3 1.508, H16 1.084
C3: C2 1.508, N4 1.441, O8 1.413, H17 1.091
N4: C3 1.441, C5 1.370, H18 1.011
C5: N4 1.370, C6 1.505, O7 1.220
C6: C5 1.505, H19 1.089, H20 1.084, H21 1.090
O7: C5 1.220
O8: C3 1.413, C9 1.437
C9: O8 1.437, C10 1.493, H22 1.089, H23 1.090
C10: C9 1.493, C11 1.335, H24 1.080
C11: C10 1.335, O12 1.357, H25 1.083
O12: C11 1.357, C13 1.427
C13: O12 1.427, H26 1.084, H27 1.090, H28 1.089

Double bonds: C1=C2, C5=O7, C10=C11

C3 [C@@H]: H17, N4, O8 clockwise seen from C2
C10=C11 Z: C9 and O12 on the same side

SMILES: C=C[C@@H](NC(C)=O)OC/C=C\OC